Enthalpies of isomers, computed (gas phase, 298.15 K):

C10H13N3O (±0.03 eV)

| isomer | enthalpy above the lowest of these (eV) |
| --- | --- |
| COc1ccc2nc(N(C)C)[nH]c2c1 | 0.157 |
| CNc1cc(CN)c(C)c(C#N)c1O | 0.000 |

C9H11N7O5S (±0.04 eV)

| isomer | enthalpy above the lowest of these (eV) |
| --- | --- |
| N#C[C@@H]1C[C@]([N+](=O)[O-])([C@](NN)(Oc2cscn2)[N+](=O)[O-])CN1 | 2.469 |
| NN[C@@H]1C[C@H](C=O)O[C@H]1S(=O)(=O)Nc1nncc2nnoc12 | 0.000 |

C16H21ClN4O3 (±0.015 eV)

| isomer | enthalpy above the lowest of these (eV) |
| --- | --- |
| CO[C@@]12N[C@]1(N)CC[C@H]2NC(=O)Nc1cc(C)c(Cl)cc1C(C)=O | 0.000 |
| CO[C@@]12N[C@]1(N)CC[C@@H]2NC(=O)Nc1cc(C)c(Cl)cc1C(C)=O | 0.051 |

C5H5N3O2S (±0.009 eV)

| isomer | enthalpy above the lowest of these (eV) |
| --- | --- |
| O=C(C/C=N/O)c1ncsn1 | 0.030 |
| O=C(C/C=N\O)c1ncsn1 | 0.000 |